Distorted molecules, calculated positions (bohr) and forces (hartree/bohr, ±0.00018). Atoms in the order of the SMILES, hydrogens last

CC[C@@H](CCCl)N=O:

Energy above the relaxed shape: 0.1949 hartree

atom x y z Fx Fy Fz
C1 3.272 3.308 1.247 -0.0182 -0.0983 -0.1056
C2 0.534 2.354 0.605 0.1027 0.1355 0.2422
C3 0.358 0.083 -0.192 -0.0499 -0.2671 -0.0274
C4 -2.472 -1.053 0.196 0.0122 0.0470 -0.1406
C5 -2.833 -3.637 -0.998 -0.0732 0.0011 0.1705
Cl6 -1.565 -6.001 1.342 0.0047 0.0075 -0.0153
N7 1.013 -0.247 -2.925 -0.2033 0.1514 0.0178
O8 2.654 -1.407 -3.363 0.1954 -0.1408 -0.0444
H9 4.068 3.339 -0.637 0.0157 0.0051 -0.0118
H10 3.580 5.015 1.811 0.0052 0.1019 0.0495
H11 4.444 1.882 2.061 -0.0023 -0.0084 0.0200
H12 -0.010 2.506 3.080 -0.0073 -0.0143 -0.0669
H13 -0.665 3.538 -0.071 -0.0684 0.0858 -0.0524
H14 1.360 -1.598 0.638 0.0123 0.0284 0.0077
H15 -3.650 0.311 -1.233 0.0199 -0.0276 0.0289
H16 -3.255 -0.613 1.902 -0.0125 -0.0033 0.0510
H17 -4.815 -4.332 -0.868 0.0100 0.0174 -0.0048
H18 -2.259 -4.082 -2.641 0.0571 -0.0211 -0.1184

C(=CCC1CCC1)=CC1CCC1:

Energy above the relaxed shape: 0.0148 hartree

atom x y z Fx Fy Fz
C1 0.205 2.706 2.924 -0.0136 -0.0101 0.0001
C2 -1.877 1.377 3.392 0.0269 0.0187 -0.0020
C3 -1.875 -1.422 3.660 -0.0302 -0.0118 -0.0085
C4 -3.377 -2.703 1.451 0.0443 0.0197 0.0200
C5 -3.395 -5.529 1.341 0.0375 -0.0250 -0.0182
C6 -3.095 -5.343 -1.609 0.0129 0.0029 0.0126
C7 -2.164 -2.550 -1.209 0.0177 -0.0394 0.0226
C8 2.311 3.887 2.344 -0.0078 0.0015 0.0072
C9 3.193 4.436 -0.267 -0.0150 -0.0304 -0.0025
C10 1.415 3.894 -2.519 -0.0113 0.0448 -0.0131
C11 3.690 2.954 -4.047 0.0055 -0.0077 0.0015
C12 5.023 2.522 -1.476 0.0231 0.0034 -0.0049
H13 -3.633 2.388 3.672 -0.0022 -0.0003 -0.0008
H14 -0.003 -2.198 3.702 0.0120 -0.0015 -0.0003
H15 -2.808 -1.904 5.458 0.0026 -0.0014 -0.0043
H16 -5.193 -1.970 1.450 -0.0386 0.0151 -0.0024
H17 -1.637 -6.366 2.173 -0.0114 0.0094 -0.0062
H18 -4.908 -6.640 2.040 -0.0192 -0.0043 0.0078
H19 -1.792 -6.652 -2.538 -0.0025 0.0024 0.0026
H20 -4.897 -5.440 -2.532 -0.0094 0.0017 -0.0051
H21 -2.796 -1.201 -2.523 -0.0049 0.0199 -0.0142
H22 -0.058 -2.571 -0.981 -0.0169 0.0051 -0.0058
H23 3.504 4.592 3.849 0.0006 -0.0012 0.0039
H24 3.971 6.264 -0.309 0.0092 0.0256 -0.0048
H25 0.338 5.581 -3.319 0.0116 -0.0230 0.0113
H26 0.103 2.416 -2.054 -0.0049 -0.0074 0.0010
H27 3.360 1.275 -5.216 0.0041 0.0067 0.0001
H28 4.660 4.457 -5.109 -0.0075 -0.0063 0.0018
H29 4.679 0.640 -0.760 -0.0019 -0.0045 0.0021
H30 7.072 2.930 -1.340 -0.0106 -0.0027 -0.0014

NC[C@@H](O)[C@@H](O)Cc1ccc(Cl)cc1:

Energy above the relaxed shape: 0.0928 hartree

atom x y z Fx Fy Fz
N1 2.386 -5.716 3.679 -0.0553 0.0782 0.0638
C2 -0.235 -4.168 4.218 0.0624 -0.0111 -0.0153
C3 0.430 -1.294 4.362 -0.0356 -0.0469 0.0005
O4 2.513 -1.010 5.958 0.0003 0.0129 -0.0059
C5 0.766 -0.130 1.759 0.0262 0.0542 0.0107
O6 3.019 -1.045 0.590 -0.0183 -0.0072 -0.0104
C7 -1.420 -0.255 -0.108 0.0168 -0.0637 -0.0082
C8 -1.292 1.591 -2.260 0.0699 -0.0749 -0.0113
C9 0.554 1.319 -4.255 -0.0279 -0.0778 0.0981
C10 0.632 2.978 -6.020 -0.0164 0.1022 -0.0876
C11 -0.969 5.175 -6.167 -0.0256 -0.0461 0.0933
Cl12 -1.025 7.159 -8.587 0.0025 0.0172 -0.0199
C13 -2.724 5.409 -3.940 0.0413 0.0834 -0.1577
C14 -2.783 3.564 -2.376 -0.0867 -0.0032 0.1432
H15 2.767 -5.269 1.979 0.0173 0.0022 -0.0597
H16 1.954 -7.447 3.988 -0.0068 -0.0517 -0.0007
H17 -1.649 -4.529 2.802 -0.0038 -0.0029 -0.0075
H18 -0.834 -4.940 5.978 -0.0069 0.0017 0.0155
H19 -1.283 -0.527 5.237 0.0049 0.0112 0.0004
H20 3.316 -2.635 5.874 0.0082 -0.0075 0.0009
H21 1.153 1.960 2.251 -0.0086 -0.0233 -0.0105
H22 4.306 -0.725 1.789 0.0146 0.0022 0.0094
H23 -1.395 -2.405 -0.794 0.0001 0.0448 0.0052
H24 -3.138 -0.177 0.956 -0.0143 0.0099 0.0040
H25 1.736 -0.375 -4.381 -0.0041 0.0086 0.0062
H26 1.843 2.685 -7.560 0.0181 -0.0013 -0.0211
H27 -4.038 6.962 -4.033 -0.0007 0.0018 0.0070
H28 -4.170 3.897 -0.598 0.0285 -0.0128 -0.0423

C[C@@](O)(C#N)Cc1ccc(C(F)(F)F)cc1:

Energy above the relaxed shape: 0.0358 hartree

atom x y z Fx Fy Fz
C1 -3.551 5.922 1.505 0.0466 0.1235 -0.0633
C2 -1.635 4.203 0.517 0.0071 -0.0384 0.0029
O3 -1.719 4.134 -2.149 -0.0034 0.0052 0.0038
C4 0.959 4.837 1.376 -0.0024 0.0044 0.0020
N5 2.977 5.292 2.084 -0.0018 -0.0011 -0.0010
C6 -2.409 1.642 1.668 0.0089 -0.0153 -0.0030
C7 -0.815 -0.514 0.738 -0.0014 -0.0021 0.0010
C8 1.434 -1.156 1.955 0.0006 -0.0002 0.0001
C9 2.945 -3.096 1.042 0.0003 0.0000 0.0000
C10 2.212 -4.416 -1.107 -0.0001 -0.0004 -0.0005
C11 3.881 -6.455 -2.154 -0.0002 0.0008 0.0003
F12 5.261 -7.564 -0.353 0.0001 -0.0002 -0.0001
F13 5.507 -5.534 -3.867 0.0000 -0.0001 0.0001
F14 2.548 -8.263 -3.311 -0.0001 -0.0003 -0.0001
C15 -0.024 -3.805 -2.343 0.0007 -0.0004 -0.0001
C16 -1.525 -1.862 -1.416 -0.0005 0.0003 -0.0002
H17 -5.328 5.805 0.686 -0.0340 -0.0168 -0.0073
H18 -2.870 8.066 0.501 -0.0199 -0.0542 0.0270
H19 -3.442 6.464 3.385 -0.0018 -0.0054 0.0378
H20 -0.647 2.780 -2.728 -0.0002 0.0002 0.0014
H21 -4.382 1.345 1.149 0.0009 0.0002 -0.0003
H22 -2.300 1.788 3.722 0.0003 0.0003 -0.0008
H23 2.014 -0.128 3.623 0.0000 0.0000 0.0002
H24 4.677 -3.588 2.002 0.0000 0.0000 0.0000
H25 -0.594 -4.850 -4.001 -0.0001 0.0000 0.0000
H26 -3.280 -1.401 -2.359 0.0002 -0.0001 0.0002

C=C[C@@H](S/C=C\S(C)(=O)=O)C(C)=O:

Energy above the relaxed shape: 0.0117 hartree

atom x y z Fx Fy Fz
C1 4.524 -4.287 0.670 -0.0003 -0.0002 -0.0004
C2 3.378 -2.435 -0.588 -0.0008 0.0019 0.0012
C3 0.764 -2.657 -1.617 -0.0038 -0.0131 0.0018
S4 -1.685 -1.113 0.235 0.0224 0.0589 -0.0087
C5 -0.364 2.208 -0.325 -0.0210 -0.0262 0.0128
C6 -0.983 4.297 0.965 0.0007 -0.0099 -0.0032
S7 -3.115 4.296 3.493 -0.0029 -0.0026 0.0023
C8 -1.249 3.298 6.074 0.0001 -0.0008 0.0001
O9 -4.963 2.361 3.038 0.0009 0.0006 0.0001
O10 -3.875 6.854 3.937 0.0001 0.0004 -0.0008
C11 0.535 -1.851 -4.368 -0.0020 0.0013 0.0010
C12 -1.493 -3.115 -5.897 0.0003 0.0000 -0.0011
O13 1.911 -0.231 -5.221 0.0002 -0.0005 -0.0001
H14 6.419 -4.058 1.389 0.0002 0.0000 0.0001
H15 3.597 -6.079 1.010 0.0000 0.0001 0.0000
H16 4.337 -0.662 -0.937 0.0001 -0.0001 0.0001
H17 0.055 -4.580 -1.392 0.0059 -0.0052 -0.0052
H18 0.975 2.363 -1.868 -0.0014 -0.0055 -0.0002
H19 -0.190 6.118 0.497 0.0009 0.0004 0.0000
H20 0.263 4.652 6.374 0.0002 0.0004 0.0001
H21 -2.507 3.243 7.701 0.0001 0.0003 -0.0006
H22 -0.517 1.422 5.665 -0.0001 0.0003 -0.0001
H23 -1.717 -2.151 -7.695 0.0001 -0.0002 0.0004
H24 -0.952 -5.076 -6.230 0.0001 -0.0001 0.0000
H25 -3.271 -3.123 -4.861 -0.0001 0.0001 0.0002

C=C[C@@H](S/C=C/C(=O)O)c1ccc(Cl)cc1:

Energy above the relaxed shape: 0.0698 hartree

atom x y z Fx Fy Fz
C1 -2.420 3.270 -3.078 -0.0256 0.0324 0.0153
C2 -0.580 1.664 -2.568 0.0132 -0.0276 -0.0351
C3 0.293 0.880 -0.002 -0.0868 0.0389 0.0206
S4 -0.621 -2.268 0.794 -0.0183 -0.0263 0.0052
C5 -3.938 -2.139 0.561 -0.0002 -0.0465 -0.0136
C6 -5.514 -4.215 0.829 0.0900 -0.0249 0.0346
C7 -8.125 -3.982 0.480 -0.0648 0.0341 -0.0138
O8 -9.262 -1.998 -0.201 0.0265 -0.0600 0.0174
O9 -9.429 -6.215 1.015 0.0169 0.0383 -0.0136
C10 2.911 1.187 0.398 0.0788 0.0169 0.0111
C11 3.931 2.981 2.085 -0.0605 -0.0089 0.0152
C12 6.409 3.250 2.551 0.0496 -0.0614 -0.0706
C13 8.313 1.841 1.148 -0.0986 0.0022 -0.0007
Cl14 11.390 2.195 1.575 0.0255 0.0020 0.0035
C15 7.190 0.158 -0.584 0.1094 -0.0298 -0.0211
C16 4.716 -0.197 -0.945 -0.0576 -0.0008 -0.0069
H17 -3.426 4.321 -1.555 0.0108 -0.0117 -0.0080
H18 -3.091 3.876 -4.934 0.0092 -0.0111 0.0020
H19 0.297 0.623 -4.208 -0.0059 0.0123 0.0198
H20 -0.855 2.083 1.434 0.0224 -0.0136 -0.0227
H21 -4.695 -0.588 -0.463 -0.0070 0.0200 0.0017
H22 -4.671 -6.187 1.594 -0.0241 0.0509 -0.0196
H23 -11.056 -5.631 0.479 -0.0174 -0.0088 0.0021
H24 2.569 3.971 3.339 0.0112 -0.0025 -0.0123
H25 7.120 4.393 3.825 0.0257 0.0614 0.0660
H26 8.593 -1.119 -1.738 -0.0289 0.0274 0.0219
H27 4.011 -1.515 -2.348 0.0066 -0.0026 0.0014